**Isomers, calculated (gas phase, 298.15 K)**

C11H14N2OSi (±3 kJ/mol):

isomer: relative enthalpy (kJ/mol)
C[Si](C)(C)c1c(O)ccc2ncncc12: 0.0
C[Si](C)(C)c1ccnc(-c2ccco2)n1: 76.7
CO/C(C[SiH3])=N/Cc1ccc(C#N)cc1: 197.5

C12H11NO (±1 kJ/mol):

N/C=C\c1cccc(-c2ccco2)c1: 0.0
N/C=C/c1cccc(-c2ccco2)c1: 1.9

C13H24ClN5OS (±1.3 kJ/mol):

Cc1nnc(N(O)[C@](C)(CC(C)C)[C@@H](/C=C(/N)Cl)CN)s1: 0.0
Cc1nnc(N(O)[C@](C)(CC(C)C)[C@@H](/C=C(\N)Cl)CN)s1: 14.1
Cc1nnc(N(O)[C@](C)(CC(C)C)[C@H](/C=C(\N)Cl)CN)s1: 22.8
Cc1nnc(N(O)[C@](C)(CC(C)C)[C@H](/C=C(/N)Cl)CN)s1: 30.1

C7H6N2O5 (±3 kJ/mol):

O=C(Cc1ccco1)O/N=C/[N+](=O)[O-]: 0.0
O=C(Cc1ccncc1)OO[N+](=O)[O-]: 81.4
O=[N+]([O-])OCc1ccc([N+](=O)[O-])cc1: 117.0

C15H29N5O3S (±1.4 kJ/mol):

CC[C@H]1CCC[C@@H](CCN2NC[C@](CNO)(S(N)(=O)=O)[C@H]2C#N)C1: 0.0
CC[C@H]1CCC[C@H](CCN2NC[C@](CNO)(S(N)(=O)=O)[C@H]2C#N)C1: 7.1
CC[C@H]1CCC[C@H](CCN2NC[C@@](CNO)(S(N)(=O)=O)[C@H]2C#N)C1: 20.9

C13H23N (±1 kJ/mol):

C1CC[C@H]2CCC[C@]23CCN[C@@H]3CC1: 0.0
C1CC[C@H]2CCC[C@@]23CCN[C@H]3CC1: 3.8
C1CC[C@H]2CCC[C@]23CCN[C@H]3CC1: 5.1
C1CC[C@H]2CCC[C@@]23CCN[C@@H]3CC1: 8.8

C5H7N3O2 (±0.8 kJ/mol):

OCc1c[nH]c(/C=N\O)n1: 0.0
OCc1c[nH]c(/C=N/O)n1: 4.3

C12H13NO2 (±3 kJ/mol):

O=C(O)[C@H]1C=CCC[C@@H]1c1ccncc1: 0.0
CC(=O)N[C@@H]1C=C[C@H](c2ccco2)C=C1: 119.1
CC(=O)O[C@H]1[C@H]2[C@H](c3ccc(N)cc3)[C@@H]12: 175.7
COC(=O)[C@@H]1[C@H]2[C@H](c3ccc(N)cc3)[C@@H]12: 187.5
O=[N+]([O-])[C@H]1C=CCC[C@@H]1c1ccccc1: 287.5
O=[N+]([O-])c1ccc([C@H]2CC=CCC2)cc1: 291.3
O=[N+]([O-])c1ccc([C@H]2C=CCCC2)cc1: 291.3
CC[C@@H]1[C@H]2[C@H](c3ccc([N+](=O)[O-])cc3)[C@@H]12: 466.5